Geometry and vibrations, calculated (isolated molecules, Å, at the energy minimum)

NS(=O)(=O)[C@@H]1NCCCC[C@@H]1O[C@H]1ONC[C@@H]1S, C9H19N3O4S2

37
NS(=O)(=O)[C@@H]1NCCCC[C@@H]1O[C@H]1ONC[C@@H]1S
N 1.8142 0.8351 -1.9050
S 0.9142 -0.3644 -2.5404
O 1.5721 -1.6220 -2.3561
O 0.5032 0.0652 -3.8394
C -0.5642 -0.4165 -1.5047
N -1.1892 0.8732 -1.4641
C -2.6460 0.8703 -1.5432
C -3.3611 -0.2432 -0.7661
C -2.7389 -0.5641 0.5942
C -1.5749 -1.5540 0.5183
C -0.3003 -1.0223 -0.1229
O 0.2385 0.0193 0.7074
C 1.3006 -0.3897 1.5193
O 2.4383 -0.7253 0.7598
N 3.3074 0.4422 0.6539
C 2.5855 1.5227 1.3304
C 1.6970 0.8184 2.3514
S 2.7035 0.3857 3.7951
H 2.0382 1.5319 -2.5979
H 2.5936 0.5234 -1.3335
H -1.1825 -1.1141 -2.0752
H -0.8591 1.3694 -0.6496
H -2.9747 1.8409 -1.1716
H -2.9395 0.8190 -2.5935
H -4.4031 0.0565 -0.6397
H -3.3856 -1.1581 -1.3641
H -2.4094 0.3547 1.0866
H -3.5028 -1.0021 1.2378
H -1.8930 -2.4422 -0.0350
H -1.3174 -1.8900 1.5259
H 0.4356 -1.8209 -0.2247
H 1.0392 -1.2837 2.0902
H 4.0860 0.1678 1.2478
H 1.9600 2.0407 0.6059
H 3.3017 2.2162 1.7673
H 0.8292 1.4035 2.6374
H 1.8839 -0.5437 4.2978

Vibrational wavenumbers, cm⁻¹: 44, 57, 74, 85, 111, 116, 127, 156, 166, 185, 192, 215, 228, 238, 293, 300, 314, 326, 349, 371, 391, 420, 446, 496, 516, 542, 562, 603, 641, 688, 692, 750, 772, 785, 812, 820, 839, 844, 886, 898, 900, 937, 958, 968, 975, 985, 1001, 1031, 1043, 1053, 1073, 1084, 1092, 1105, 1110, 1146, 1155, 1175, 1200, 1218, 1228, 1248, 1259, 1279, 1293, 1299, 1302, 1336, 1347, 1357, 1362, 1369, 1379, 1388, 1392, 1401, 1406, 1425, 1463, 1479, 1494, 1496, 1499, 1508, 1520, 1595, 2708, 3023, 3025, 3033, 3040, 3056, 3064, 3065, 3071, 3075, 3080, 3082, 3093, 3133, 3136, 3459, 3463, 3568, 3641
Zero-point energy: 8.338 eV
Entropy at 298.15 K (vibrations below 60 cm^-1 counted as 60): 570.0 J/(mol K)
Rotational constants (GHz): 0.511, 0.268, 0.204

NS(=O)(=O)[C@@H]1NCCCC[C@@H]1O[C@H]1ONC[C@H]1S, C9H19N3O4S2

37
NS(=O)(=O)[C@@H]1NCCCC[C@@H]1O[C@H]1ONC[C@H]1S
N -0.8774 -2.9649 0.7644
S -1.4229 -2.1539 -0.5564
O -0.4483 -2.2018 -1.6064
O -2.7524 -2.6160 -0.7914
C -1.5110 -0.4445 0.0345
N -1.6883 0.3516 -1.1449
C -2.5465 1.5234 -1.0292
C -2.4030 2.3406 0.2591
C -0.9658 2.4603 0.7652
C -0.5357 1.2776 1.6315
C -0.3207 -0.0456 0.9081
O 0.8299 0.0509 0.0603
C 1.9884 -0.4573 0.6522
O 2.0361 -1.8647 0.6074
N 2.3836 -2.2252 -0.7641
C 3.2448 -1.1314 -1.2495
C 3.2081 -0.0498 -0.1578
S 3.2839 1.6652 -0.6985
H 0.1335 -3.0553 0.7754
H -1.3645 -3.8453 0.8527
H -2.4193 -0.4336 0.6391
H -0.7879 0.5653 -1.5466
H -2.3131 2.1532 -1.8874
H -3.5859 1.2096 -1.1439
H -3.0159 1.8980 1.0492
H -2.8238 3.3306 0.0749
H -0.8747 3.3624 1.3710
H -0.2711 2.5802 -0.0703
H 0.4032 1.5185 2.1354
H -1.2815 1.1207 2.4164
H -0.1539 -0.8291 1.6488
H 2.0484 -0.1822 1.7068
H 1.4890 -2.1543 -1.2447
H 2.8593 -0.7526 -2.1943
H 4.2606 -1.4894 -1.3997
H 4.0722 -0.1666 0.4940
H 2.1225 1.6551 -1.3614

Vibrational wavenumbers, cm⁻¹: 6, 50, 60, 79, 94, 113, 134, 149, 185, 191, 223, 229, 244, 267, 271, 279, 303, 315, 348, 377, 405, 416, 426, 501, 530, 548, 556, 596, 606, 672, 690, 727, 771, 775, 826, 828, 838, 851, 891, 897, 910, 935, 947, 973, 993, 998, 1013, 1034, 1042, 1065, 1072, 1080, 1109, 1118, 1147, 1151, 1159, 1181, 1203, 1213, 1227, 1267, 1271, 1296, 1300, 1302, 1311, 1320, 1346, 1363, 1367, 1371, 1381, 1392, 1397, 1400, 1411, 1428, 1478, 1494, 1499, 1508, 1520, 1522, 1532, 1587, 2711, 3023, 3024, 3035, 3041, 3066, 3068, 3070, 3072, 3075, 3084, 3085, 3094, 3096, 3125, 3450, 3483, 3574, 3623
Zero-point energy: 8.350 eV
Entropy at 298.15 K (vibrations below 60 cm^-1 counted as 60): 570.6 J/(mol K)
Rotational constants (GHz): 0.449, 0.325, 0.225

NCc1cccc(C(=O)NCF)c1, C9H11FN2O

24
NCc1cccc(C(=O)NCF)c1
N -1.9540 -2.1961 -1.2324
C -0.9914 -2.7314 -0.2717
C -0.3496 -1.6248 0.5259
C -0.0579 -1.7954 1.8756
C 0.5790 -0.7897 2.5979
C 0.9213 0.4013 1.9772
C 0.6168 0.5931 0.6294
C 1.0111 1.9010 0.0216
O 1.8423 2.6240 0.5335
N 0.3478 2.2554 -1.1281
C 0.7186 3.3994 -1.8692
F 1.6283 3.0752 -2.8685
C -0.0098 -0.4212 -0.0899
H -2.2939 -2.9324 -1.8356
H -2.7564 -1.8190 -0.7447
H -1.4186 -3.4599 0.4253
H -0.2198 -3.2534 -0.8409
H -0.3268 -2.7228 2.3651
H 0.8025 -0.9370 3.6447
H 1.4200 1.1957 2.5125
H -0.3267 1.6240 -1.5175
H -0.1497 3.8263 -2.3634
H 1.1983 4.1084 -1.2032
H -0.2313 -0.3207 -1.1435

Vibrational wavenumbers, cm⁻¹: 29, 49, 55, 87, 110, 168, 182, 256, 275, 330, 330, 400, 422, 460, 480, 512, 569, 600, 674, 702, 759, 781, 826, 857, 894, 924, 950, 1003, 1008, 1016, 1019, 1062, 1074, 1115, 1144, 1177, 1182, 1185, 1238, 1290, 1305, 1326, 1341, 1348, 1427, 1438, 1468, 1507, 1514, 1518, 1560, 1639, 1652, 1662, 1756, 3000, 3060, 3099, 3173, 3175, 3191, 3198, 3217, 3504, 3593, 3667
Zero-point energy: 5.303 eV
Entropy at 298.15 K (vibrations below 60 cm^-1 counted as 60): 468.6 J/(mol K)
Rotational constants (GHz): 1.216, 0.456, 0.344

C=C(C)CBc1ccc(Cl)cc1, C10H12BCl

24
C=C(C)CBc1ccc(Cl)cc1
C -1.7691 -0.6416 1.6271
C -1.2693 -1.7239 1.0192
C -1.0093 -3.0054 1.7490
C -0.8490 -1.6824 -0.4374
B 0.5181 -0.9403 -0.2649
C 0.7680 0.5396 -0.6503
C 2.0015 1.1330 -0.3421
C 2.2833 2.4530 -0.6663
C 1.3101 3.2013 -1.3159
Cl 1.6418 4.8477 -1.7276
C 0.0748 2.6547 -1.6450
C -0.1825 1.3330 -1.3108
H -2.0382 -0.6632 2.6741
H -1.9327 0.2818 1.0876
H -1.6119 -3.8090 1.3228
H -1.2396 -2.9180 2.8086
H 0.0361 -3.2982 1.6409
H -1.5842 -1.1536 -1.0408
H -0.7422 -2.6976 -0.8176
H 1.4115 -1.5280 0.2720
H 2.7534 0.5430 0.1652
H 3.2348 2.9023 -0.4234
H -0.6607 3.2602 -2.1535
H -1.1445 0.9116 -1.5710

Vibrational wavenumbers, cm⁻¹: 32, 45, 58, 87, 145, 188, 208, 271, 305, 340, 388, 412, 424, 450, 490, 505, 618, 640, 709, 718, 772, 802, 827, 849, 855, 906, 914, 978, 986, 994, 996, 1031, 1036, 1064, 1099, 1117, 1132, 1140, 1187, 1203, 1287, 1300, 1317, 1329, 1411, 1418, 1448, 1478, 1488, 1501, 1526, 1599, 1632, 1686, 2587, 3031, 3064, 3093, 3120, 3129, 3141, 3182, 3182, 3210, 3212, 3231
Zero-point energy: 5.240 eV
Entropy at 298.15 K (vibrations below 60 cm^-1 counted as 60): 460.5 J/(mol K)
Rotational constants (GHz): 2.572, 0.310, 0.300